Relaxed molecules: calculated positions (Å); atoms in no particular order

atom,x (Å),y (Å),z (Å)
H1,0.148,1.875,2.566
C2,-0.282,1.993,1.574
H3,-2.582,3.430,-0.681
H4,2.065,-3.177,0.767
H5,-1.048,-0.313,2.811
H6,-1.152,0.836,-0.048
Si7,0.644,-1.534,-0.432
H8,-1.823,-1.086,1.356
H9,2.243,-1.351,-2.320
H10,2.924,-0.656,-0.850
Si11,-1.112,3.589,-0.632
H12,-1.203,-0.708,-1.882
H13,-0.117,4.059,1.672
H14,-1.744,-2.074,-0.904
H15,-0.726,-2.345,-2.312
C16,-0.644,0.737,0.904
C17,-1.038,-0.449,1.739
H18,1.141,-0.256,1.699
C19,0.297,-0.455,1.043
C20,2.010,-0.753,-1.437
H21,0.381,-3.697,0.746
H22,1.381,-3.887,-0.694
C23,-0.432,3.223,1.056
C24,-0.903,-1.673,-1.470
C25,1.166,-3.230,0.150
H26,1.722,0.244,-1.774
H27,-0.532,2.683,-1.648
H28,-0.783,4.980,-0.999

SMILES: C[Si](C)(C)[C@@H]1C[C@H]1/C=C\[SiH3]

---

atom,x (Å),y (Å),z (Å)
N1,-0.182,1.006,0.708
H2,0.296,2.355,-0.866
O3,2.198,-1.040,-0.422
H4,1.546,1.139,-0.478
H5,-1.818,1.358,1.986
H6,2.518,-2.961,-1.273
C7,0.899,-1.617,-0.613
C8,-0.181,-0.717,-1.149
C9,-0.968,0.067,-0.091
H10,-0.522,2.553,2.075
H11,0.250,-0.037,-1.883
O12,-2.573,-1.610,0.546
H13,2.089,-1.627,-2.461
H14,1.260,2.493,0.612
H15,-1.792,0.577,-0.609
H16,0.608,-2.293,0.184
C17,-1.608,-0.962,0.844
O18,-0.952,-1.128,1.998
C19,0.781,1.785,-0.062
C20,-1.091,1.918,1.401
H21,-0.236,-0.461,1.978
H22,-1.636,2.556,0.692
H23,-0.913,-1.339,-1.667
C24,2.024,-2.016,-1.453

SMILES: CN(C)[C@@H](C[C@H]1CO1)C(=O)O